Calculated acidities of COC(=O)C1CCNC1 (isolated molecules, 298.15 K, ±2 kJ/mol)

ion formed: atom, deprotonation enthalpy (kJ/mol)
COC(=O)[C-]1CCNC1: C, 1548.9
COC(=O)C1CC[N-]C1: N, 1605.2